Calculated deprotonation enthalpies (gas phase, 298.15 K, machine-learned potential, ±1.8 kJ/mol)

N#CCC(F)(F)F:

{"ion_formed": "N#C[CH-]C(F)(F)F", "atom": "C", "deprotonation_enthalpy_kj_per_mol": 1458.1}

N#CCC(F)F:

{"ion_formed": "N#C[CH-]C(F)F", "atom": "C", "deprotonation_enthalpy_kj_per_mol": 1473.5}

N#CCc1ccncc1:

{"ion_formed": "N#C[CH-]c1ccncc1", "atom": "C", "deprotonation_enthalpy_kj_per_mol": 1420.8}